Computed tautomeric equilibria (gas phase, 298.15 K, ±0.014 to 0.03 eV)

tautomer A	tautomer B	ΔH (A to B) (eV)	ΔG (A to B) (eV)	B at equilibrium (%)
C=C(O)NCC(C)CCC	CCCC(C)CNC(C)=O	-1.078	-1.088	>99
CCCC(C)CN=C(C)O	CCCC(C)CNC(C)=O	-0.563	-0.546	>99
C=CCC=C(O)OC(C=C)c1ccco1	C=CCCC(=O)OC(C=C)c1ccco1	-1.143	-1.125	>99
C=C(O)c1ccc(C(=O)OC)nn1	COC(=O)c1ccc(C(C)=O)nn1	-0.342	-0.381	>99
CC(O)=NCNC(=O)CCl	CC(=O)NCNC(=O)CCl	-0.485	-0.552	>99
CC(O)=NCNC(O)=CCl	CC(=O)NCNC(=O)CCl	-1.593	-1.652	>99
C=C(O)NCN=C(O)CCl	CC(=O)NCNC(=O)CCl	-1.842	-1.907	>99
C=C(O)NCNC(O)=CCl	CC(=O)NCNC(=O)CCl	-2.115	-2.164	>99
CN(Cc1ccc(C#N)cc1)C(O)=CC=C(O)O	CN(Cc1ccc(C#N)cc1)C(=O)CCC(=O)O	-1.875	-1.937	>99
CN(Cc1ccc(C#N)cc1)C(=O)CC=C(O)O	CN(Cc1ccc(C#N)cc1)C(=O)CCC(=O)O	-0.921	-0.954	>99
CN(Cc1ccc(C#N)cc1)C(O)=CCC(=O)O	CN(Cc1ccc(C#N)cc1)C(=O)CCC(=O)O	-0.945	-0.996	>99
O=C(O)C1C=CC(S)=N1	O=C(O)c1ccc(S)[nH]1	-0.759	-0.768	>99
O=C(O)C1=CCC(=S)N1	O=C(O)c1ccc(S)[nH]1	-0.351	-0.363	>99
OC(O)=C1C=CC(=S)N1	O=C(O)c1ccc(S)[nH]1	-1.133	-1.124	>99
OC(O)=C1C=CC(S)=N1	O=C(O)c1ccc(S)[nH]1	-1.006	-1.019	>99
NC(=O)c1ccc2c(c1)OC(=O)C2	NC(=O)c1ccc2cc(O)oc2c1	0.539	0.540	<1
NC(=O)C1C=CC2=CC(=O)OC2=C1	NC(=O)c1ccc2cc(O)oc2c1	-0.413	-0.399	>99
NC(O)=c1ccc2c(c1)OC(=O)C=2	NC(=O)c1ccc2cc(O)oc2c1	-0.695	-0.695	>99
N=C(O)c1ccc2c(c1)OC(=O)C2	NC(=O)c1ccc2cc(O)oc2c1	0.042	0.031	23
COC1=CN=C2CC(O)=CC=C12	COc1c[nH]c2cc(O)ccc12	-1.245	-1.244	>99
COC1=CN=C2C=C(O)CC=C12	COc1c[nH]c2cc(O)ccc12	-1.151	-1.160	>99
COC1=CN=C2C=C(O)C=CC12	COc1c[nH]c2cc(O)ccc12	-1.446	-1.463	>99
COc1c[nH]c2c1C=CC(=O)C2	COc1c[nH]c2cc(O)ccc12	-0.469	-0.458	>99
OC1=CC(C(F)(F)F)CCN1Br	O=C1CC(C(F)(F)F)CCN1Br	-0.833	-0.841	>99
OC=C1CCN=N1	O=CC1=NNCC1	-0.395	-0.381	>99
O=CC1CCN=N1	O=CC1=NNCC1	-0.314	-0.286	>99
N=C(O)c1ccnnn1	NC(=O)c1ccnnn1	-0.609	-0.618	>99